Computed reaction energies (gas phase, 298.15 K, ±3 kJ/mol)

reaction,type,ΔH (kJ/mol)
CC(CBr)N(C)C + ClCl (chlorine) = CC(C(Cl)Br)N(C)C + Cl (hydrogen chloride),chlorination of a saturated carbon,-108
CC(CBr)N(C)C + C (methane) = CBr (bromomethane) + CC(C)N(C)C,exchange of groups with methane,17
CC(CBr)S(C)(=O)=O + ClCl (chlorine) = CS(=O)(=O)C(CCl)CBr + Cl (hydrogen chloride),chlorination of a saturated carbon,-109
CC(CBr)S(C)(=O)=O + C (methane) = CBr (bromomethane) + CC(C)S(C)(=O)=O,exchange of groups with methane,9
CC(CC#N)C(C)(C)C + ClCl (chlorine) = CC(C(Cl)C#N)C(C)(C)C + Cl (hydrogen chloride),chlorination of a saturated carbon,-98
CC(CC#N)C(C)(C)C + C (methane) = CC#N (acetonitrile) + CC(C)C(C)(C)C,exchange of groups with methane,11
CC(CC#N)C(N)=O + C (methane) = CC (ethane) + N#CCCC(N)=O,exchange of groups with methane,17
CC(CC#N)C(N)=O + C (methane) = CC(N)=O (acetamide) + CCCC#N,exchange of groups with methane,15
CC(CC#N)C1CC1 + C (methane) = CC (ethane) + N#CCCC1CC1,exchange of groups with methane,21
CC(CC#N)C1CC1 + ClCl (chlorine) = CC(C(Cl)C#N)C1CC1 + Cl (hydrogen chloride),chlorination of a saturated carbon,-102
CC(CC#N)Cc1ccccc1 + ClCl (chlorine) = CC(CC#N)Cc1ccccc1Cl + Cl (hydrogen chloride),chlorination of the aromatic ring,-126
CC(CC#N)Cc1ccccc1 + ClCl (chlorine) = CC(CC#N)Cc1cccc(Cl)c1 + Cl (hydrogen chloride),chlorination of the aromatic ring,-124
CC(CC(=O)O)C(=O)OO + ClCl (chlorine) = O=C(O)CC(CCl)C(=O)OO + Cl (hydrogen chloride),chlorination of a saturated carbon,-111
CC(CC(=O)O)C(=O)OO + ClCl (chlorine) = CC(C(=O)OO)C(Cl)C(=O)O + Cl (hydrogen chloride),chlorination of a saturated carbon,-100
CC(CC(=O)O)C(C)(C)C + CO (methanol) = COC(=O)CC(C)C(C)(C)C + O (water),esterification with methanol,-20
CC(CC(=O)O)C(C)(C)C + CN (methylamine) = CNC(=O)CC(C)C(C)(C)C + O (water),condensation of the acid with methylamine,-26
CC(CC(=O)O)C(F)(F)F + ClCl (chlorine) = CC(Cl)(CC(=O)O)C(F)(F)F + Cl (hydrogen chloride),chlorination of a saturated carbon,-102
CC(CC(=O)O)C(F)(F)F + ClCl (chlorine) = CC(C(Cl)C(=O)O)C(F)(F)F + Cl (hydrogen chloride),chlorination of a saturated carbon,-92
CC(CC(=O)O)N(C)C + ClCl (chlorine) = CN(C)C(C)(Cl)CC(=O)O + Cl (hydrogen chloride),chlorination of a saturated carbon,-139
CC(CC(=O)O)N(C)C = CC(C)N(C)C + O=C=O (carbon dioxide),loss of carbon dioxide,-18
CC(CC(=O)O)OP(=O)(O)O = CC(C)OP(=O)(O)O + O=C=O (carbon dioxide),loss of carbon dioxide,-16
CC(CC(=O)O)OP(=O)(O)O + O (water) = CC(O)CC(=O)O + O=P(O)(O)O (phosphoric acid),hydrolysis of the phosphate,19
CC(CC(=O)O)OS(C)(=O)=O + CO (methanol) = COC(=O)CC(C)OS(C)(=O)=O + O (water),esterification with methanol,-22
CC(CC(=O)O)OS(C)(=O)=O + C (methane) = CC (ethane) + CS(=O)(=O)OCCC(=O)O,exchange of groups with methane,31